Tautomeric equilibria, calculated (gas phase, 298.15 K, ±2 kJ/mol)

tautomer A	tautomer B	ΔH (A to B) (kJ/mol)	ΔG (A to B) (kJ/mol)
OC(=CC1CC1)NCC(F)(F)F	O=C(CC1CC1)NCC(F)(F)F	-100	-101
OC(CC1CC1)=NCC(F)(F)F	O=C(CC1CC1)NCC(F)(F)F	-56	-57
CC(C)(C)C(N)=C(O)OCN	CC(C)(C)C(N)C(=O)OCN	-108	-108
CC(C)(C)C(=N)C(O)OCN	CC(C)(C)C(N)C(=O)OCN	-95	-94
CS(=O)(=O)CNC(O)=CC(=O)O	CS(=O)(=O)CNC(=O)CC(=O)O	-28	-32
CS(=O)(=O)CN=C(O)C=C(O)O	CS(=O)(=O)CNC(=O)CC(=O)O	-79	-85
CS(=O)(=O)CNC(=O)C=C(O)O	CS(=O)(=O)CNC(=O)CC(=O)O	-30	-33
CS(=O)(=O)CN=C(O)CC(=O)O	CS(=O)(=O)CNC(=O)CC(=O)O	-44	-48
CC=c1ccc2c(c1)N=C(CC)N=2	C=Cc1ccc2nc(CC)[nH]c2c1	-85	-84
CC=c1ccc2nc(=CC)[nH]c2c1	C=Cc1ccc2nc(CC)[nH]c2c1	-102	-99
C=Cc1ccc2[nH]c(CC)nc2c1	C=Cc1ccc2nc(CC)[nH]c2c1	-1	-1
C=Cc1ccc2c(c1)NC(=CC)N2	C=Cc1ccc2nc(CC)[nH]c2c1	-85	-81